Heats of reaction, calculated (gas phase, 298.15 K, from a machine-learned potential, ±0.9 kcal/mol):

{"reaction": "C=CC(OC(C)=N)c1ccc(OC)cc1 + C=CC=C = COc1ccc(C(OC(C)=N)C2CC=CCC2)cc1", "type": "Diels-Alder reaction with 1,3-butadiene", "reaction_enthalpy_kcal_per_mol": -42.2, "delta_g_kcal_per_mol": -27.0}
{"reaction": "C=CC(OC(C)=N)c1ccc(OC)cc1 + ClCl = C=CC(OC(C)=N)c1ccc(OCCl)cc1 + Cl", "type": "chlorination of a saturated carbon", "reaction_enthalpy_kcal_per_mol": -30.7, "delta_g_kcal_per_mol": -29.6}
{"reaction": "C=CC(OC(C)=N)c1ccc(OC)cc1 + ClCl = C=CC(Cl)(OC(C)=N)c1ccc(OC)cc1 + Cl", "type": "chlorination of a saturated carbon", "reaction_enthalpy_kcal_per_mol": -26.5, "delta_g_kcal_per_mol": -25.1}
{"reaction": "C=CC(OC(C)=N)c1ccc(OC)cc1 + O = COc1ccc(C(OC(C)=N)C(C)O)cc1", "type": "addition of water to the C=C bond", "reaction_enthalpy_kcal_per_mol": -15.0, "delta_g_kcal_per_mol": -2.9}
{"reaction": "C=CC(OC(C)=N)c1ccc(OC)cc1 + O = COc1ccc(C(CCO)OC(C)=N)cc1", "type": "addition of water to the C=C bond", "reaction_enthalpy_kcal_per_mol": -13.9, "delta_g_kcal_per_mol": -1.5}
{"reaction": "C=CC(OC(C)=N)c1ccc(OC)cc1 + [H][H] = CCC(OC(C)=N)c1ccc(OC)cc1", "type": "hydrogenation of the C=C bond", "reaction_enthalpy_kcal_per_mol": -32.3, "delta_g_kcal_per_mol": -23.5}
{"reaction": "C=CC(OC(C)=N)c1ccc(OC)cc1 + BrBr = COc1ccc(C(OC(C)=N)C(Br)CBr)cc1", "type": "addition of bromine to the C=C bond", "reaction_enthalpy_kcal_per_mol": -29.2, "delta_g_kcal_per_mol": -16.8}
{"reaction": "C=CC(OC(C)=N)c1ccc(OC)cc1 + Br = COc1ccc(C(OC(C)=N)C(C)Br)cc1", "type": "addition of hydrogen bromide to the C=C bond", "reaction_enthalpy_kcal_per_mol": -20.8, "delta_g_kcal_per_mol": -9.6}
{"reaction": "C=CC(OC(C)=N)c1ccc([N+](=O)[O-])cc1 + ClCl = C=CC(OC(=N)CCl)c1ccc([N+](=O)[O-])cc1 + Cl", "type": "chlorination of a saturated carbon", "reaction_enthalpy_kcal_per_mol": -25.4, "delta_g_kcal_per_mol": -24.7}
{"reaction": "C=CC(OC(C)=N)c1ccc([N+](=O)[O-])cc1 + ClCl = C=CC(Cl)(OC(C)=N)c1ccc([N+](=O)[O-])cc1 + Cl", "type": "chlorination of a saturated carbon", "reaction_enthalpy_kcal_per_mol": -25.6, "delta_g_kcal_per_mol": -24.4}
{"reaction": "C=CC(OC(C)=N)c1ccc([N+](=O)[O-])cc1 + 3 [H][H] = C=CC(OC(C)=N)c1ccc(N)cc1 + 2 O", "type": "reduction of the nitro group with hydrogen", "reaction_enthalpy_kcal_per_mol": -108.9, "delta_g_kcal_per_mol": -105.8}
{"reaction": "C=CC(OC(C)=N)c1ccc([N+](=O)[O-])cc1 + C = C=CCOC(C)=N + Cc1ccc([N+](=O)[O-])cc1", "type": "exchange of groups with methane", "reaction_enthalpy_kcal_per_mol": 4.7, "delta_g_kcal_per_mol": 1.1}
{"reaction": "C=CC(OC(C)=N)c1ccc([N+](=O)[O-])cc1 + Br = CC(=N)OC(CCBr)c1ccc([N+](=O)[O-])cc1", "type": "addition of hydrogen bromide to the C=C bond", "reaction_enthalpy_kcal_per_mol": -18.9, "delta_g_kcal_per_mol": -7.8}
{"reaction": "C=CC(OC(C)=N)c1ccc([N+](=O)[O-])cc1 + Br = CC(=N)OC(c1ccc([N+](=O)[O-])cc1)C(C)Br", "type": "addition of hydrogen bromide to the C=C bond", "reaction_enthalpy_kcal_per_mol": -19.7, "delta_g_kcal_per_mol": -8.7}
{"reaction": "C=CC(OC(C)=N)c1ccc([N+](=O)[O-])cc1 + [H][H] = CCC(OC(C)=N)c1ccc([N+](=O)[O-])cc1", "type": "hydrogenation of the C=C bond", "reaction_enthalpy_kcal_per_mol": -32.2, "delta_g_kcal_per_mol": -23.6}
{"reaction": "C=CC(OC(C)=N)c1ccc([N+](=O)[O-])cc1 + Cl = CC(=N)OC(CCCl)c1ccc([N+](=O)[O-])cc1", "type": "addition of hydrogen chloride to the C=C bond", "reaction_enthalpy_kcal_per_mol": -16.6, "delta_g_kcal_per_mol": -5.8}